Computed bond strengths (gas phase, 298.15 K, some bonds left out, ±2 kJ/mol)

CC(CCS(C)(=O)=O)Cc1ccccc1:

bond	radicals formed	bond dissociation enthalpy (kJ/mol)
C-H	CC(CCS(C)(=O)=O)Cc1cc[c]cc1 + hydrogen atom, [H]	472.0
C-H	CC(CCS(C)(=O)=O)Cc1c[c]ccc1 + hydrogen atom, [H]	470.3
C-H	CC(CCS(C)(=O)=O)Cc1[c]cccc1 + hydrogen atom, [H]	469.3
C-H	[CH2]S(=O)(=O)CCC(C)Cc1ccccc1 + hydrogen atom, [H]	435.3
C-C	[CH2]C(C)CCS(C)(=O)=O + phenyl radical, [c]1ccccc1	435.0
C-H	[CH2]C(CCS(C)(=O)=O)Cc1ccccc1 + hydrogen atom, [H]	424.4
C-H	CC(C[CH]S(C)(=O)=O)Cc1ccccc1 + hydrogen atom, [H]	415.5
C-H	CC([CH]CS(C)(=O)=O)Cc1ccccc1 + hydrogen atom, [H]	404.8
C-H	C[C](CCS(C)(=O)=O)Cc1ccccc1 + hydrogen atom, [H]	403.0
C-C	[CH2]C(C)Cc1ccccc1 + [CH2]S(C)(=O)=O	390.7
C-H	CC([CH]c1ccccc1)CCS(C)(=O)=O + hydrogen atom, [H]	370.2
C-C	C[CH]Cc1ccccc1 + [CH2]CS(C)(=O)=O	369.6
C-C	methyl radical, [CH3] + CS(=O)(=O)CC[CH]Cc1ccccc1	369.1
C-C	C[CH]CCS(C)(=O)=O + benzyl radical, [CH2]c1ccccc1	323.1
C-S	[CH2]CC(C)Cc1ccccc1 + C[S](=O)=O	304.1
C-S	CC(CC[S](=O)=O)Cc1ccccc1 + methyl radical, [CH3]	298.6

CC(CCS(C)(=O)=O)N(C)C:

bond	radicals formed	bond dissociation enthalpy (kJ/mol)
C-H	[CH2]S(=O)(=O)CCC(C)N(C)C + hydrogen atom, [H]	437.5
C-H	[CH2]C(CCS(C)(=O)=O)N(C)C + hydrogen atom, [H]	425.3
C-H	CC(C[CH]S(C)(=O)=O)N(C)C + hydrogen atom, [H]	413.6
C-H	CC([CH]CS(C)(=O)=O)N(C)C + hydrogen atom, [H]	409.7
C-C	[CH2]C(C)N(C)C + [CH2]S(C)(=O)=O	393.3
C-H	C[C](CCS(C)(=O)=O)N(C)C + hydrogen atom, [H]	387.7
C-H	[CH2]N(C)C(C)CCS(C)(=O)=O + hydrogen atom, [H]	380.5
C-C	methyl radical, [CH3] + CN(C)[CH]CCS(C)(=O)=O	339.7
C-C	C[CH]N(C)C + [CH2]CS(C)(=O)=O	339.2
C-N	C[CH]CCS(C)(=O)=O + C[N]C	330.4
C-N	C[N]C(C)CCS(C)(=O)=O + methyl radical, [CH3]	319.3
C-S	[CH2]CC(C)N(C)C + C[S](=O)=O	307.8
C-S	CC(CC[S](=O)=O)N(C)C + methyl radical, [CH3]	299.0

CC(CCS(C)(=O)=O)OO:

bond	radicals formed	bond dissociation enthalpy (kJ/mol)
C-H	[CH2]C(CCS(C)(=O)=O)OO + hydrogen atom, [H]	427.2
C-H	CC([CH]CS(C)(=O)=O)OO + hydrogen atom, [H]	413.7
C-H	CC(C[CH]S(C)(=O)=O)OO + hydrogen atom, [H]	410.5
C-C	[CH2]C(C)OO + [CH2]S(C)(=O)=O	406.6
O-H	CC(CCS(C)(=O)=O)O[O] + hydrogen atom, [H]	371.2
C-S	[CH2]CC(C)OO + C[S](=O)=O	317.4
C-O	C[CH]CCS(C)(=O)=O + [O]O	315.1
C-S	CC(CC[S](=O)=O)OO + methyl radical, [CH3]	300.8
O-O	CC([O])CCS(C)(=O)=O + hydroxyl radical, [OH]	198.9